# Bond lengths and angles (computed, gas phase, atoms numbered as in the SMILES, hydrogens last)

## O=[N+]([O-])c1ccc(C[C@H](O)[C@@H](O)[C@H]2CO2)cc1

| bond | length (Å) |
| --- | --- |
| O1=N2 | 1.222 |
| N2-O3 | 1.222 |
| N2-C4 | 1.468 |
| C4:C5 | 1.386 |
| C5:C6 | 1.387 |
| C6:C7 | 1.397 |
| C7-C8 | 1.501 |
| C8-C9 | 1.524 |
| C9-O10 | 1.420 |
| C9-C11 | 1.532 |
| C11-O12 | 1.410 |
| C11-C13 | 1.511 |
| C13-C14 | 1.457 |
| C14-O15 | 1.439 |
| C7:C16 | 1.396 |
| C16:C17 | 1.389 |
| C17:C4 | 1.386 |
| O15-C13 | 1.439 |

| angle | value (degrees) |
| --- | --- |
| O1-N2-O3 | 124.8 |
| O1-N2-C4 | 117.6 |
| O3-N2-C4 | 117.6 |
| N2-C4-C5 | 118.8 |
| N2-C4-C17 | 118.9 |
| C5-C4-C17 | 122.3 |
| C4-C5-C6 | 118.4 |
| C5-C6-C7 | 121.1 |
| C6-C7-C8 | 120.4 |
| C6-C7-C16 | 118.9 |
| C8-C7-C16 | 120.7 |
| C7-C8-C9 | 112.3 |
| C8-C9-O10 | 106.1 |
| C8-C9-C11 | 113.0 |

## O=[N+]([O-])c1ccc(C[C@H](O)[C@@H](O)[C@@H]2CO2)cc1

| bond | length (Å) |
| --- | --- |
| O1=N2 | 1.222 |
| N2-O3 | 1.222 |
| N2-C4 | 1.467 |
| C4:C5 | 1.386 |
| C5:C6 | 1.387 |
| C6:C7 | 1.397 |
| C7-C8 | 1.502 |
| C8-C9 | 1.533 |
| C9-O10 | 1.413 |
| C9-C11 | 1.524 |
| C11-O12 | 1.416 |
| C11-C13 | 1.508 |
| C13-C14 | 1.456 |
| C14-O15 | 1.440 |
| C7:C16 | 1.396 |
| C16:C17 | 1.388 |
| C17:C4 | 1.386 |
| O15-C13 | 1.433 |

| angle | value (degrees) |
| --- | --- |
| O1-N2-O3 | 124.8 |
| O1-N2-C4 | 117.6 |
| O3-N2-C4 | 117.6 |
| N2-C4-C5 | 118.9 |
| N2-C4-C17 | 118.9 |
| C5-C4-C17 | 122.2 |
| C4-C5-C6 | 118.4 |
| C5-C6-C7 | 121.1 |
| C6-C7-C8 | 120.2 |
| C6-C7-C16 | 118.8 |
| C8-C7-C16 | 120.9 |
| C7-C8-C9 | 112.7 |
| C8-C9-O10 | 110.3 |
| C8-C9-C11 | 112.0 |

## O=[N+]([O-])c1ccc(C[C@H](O)[C@H](O)CF)cc1

| bond | length (Å) |
| --- | --- |
| O1=N2 | 1.222 |
| N2-O3 | 1.222 |
| N2-C4 | 1.468 |
| C4:C5 | 1.384 |
| C5:C6 | 1.390 |
| C6:C7 | 1.397 |
| C7-C8 | 1.502 |
| C8-C9 | 1.532 |
| C9-O10 | 1.418 |
| C9-C11 | 1.523 |
| C11-O12 | 1.417 |
| C11-C13 | 1.509 |
| C13-F14 | 1.395 |
| C7:C15 | 1.398 |
| C15:C16 | 1.387 |
| C16:C4 | 1.387 |

| angle | value (degrees) |
| --- | --- |
| O1-N2-O3 | 124.8 |
| O1-N2-C4 | 117.6 |
| O3-N2-C4 | 117.6 |
| N2-C4-C5 | 118.8 |
| N2-C4-C16 | 118.9 |
| C5-C4-C16 | 122.3 |
| C4-C5-C6 | 118.4 |
| C5-C6-C7 | 121.1 |
| C6-C7-C8 | 120.5 |
| C6-C7-C15 | 118.8 |
| C8-C7-C15 | 120.6 |
| C7-C8-C9 | 112.6 |
| C8-C9-O10 | 112.2 |
| C8-C9-C11 | 112.9 |

## OB(O)[C@H](O)[C@H](O)CBr

| bond | length (Å) |
| --- | --- |
| O1-B2 | 1.363 |
| B2-O3 | 1.351 |
| B2-C4 | 1.590 |
| C4-O5 | 1.425 |
| C4-C6 | 1.528 |
| C6-O7 | 1.423 |
| C6-C8 | 1.510 |
| C8-Br9 | 1.950 |

| angle | value (degrees) |
| --- | --- |
| O1-B2-O3 | 120.7 |
| O1-B2-C4 | 115.6 |
| O3-B2-C4 | 123.7 |
| B2-C4-O5 | 112.7 |
| B2-C4-C6 | 112.5 |
| O5-C4-C6 | 107.7 |
| C4-C6-O7 | 106.2 |
| C4-C6-C8 | 110.2 |
| O7-C6-C8 | 111.3 |
| C6-C8-Br9 | 109.9 |

## OB(O)[C@H](O)[C@@H](O)CBr

| bond | length (Å) |
| --- | --- |
| O1-B2 | 1.358 |
| B2-O3 | 1.355 |
| B2-C4 | 1.590 |
| C4-O5 | 1.436 |
| C4-C6 | 1.524 |
| C6-O7 | 1.419 |
| C6-C8 | 1.514 |
| C8-Br9 | 1.949 |

| angle | value (degrees) |
| --- | --- |
| O1-B2-O3 | 121.1 |
| O1-B2-C4 | 119.0 |
| O3-B2-C4 | 119.9 |
| B2-C4-O5 | 110.5 |
| B2-C4-C6 | 112.5 |
| O5-C4-C6 | 110.2 |
| C4-C6-O7 | 104.8 |
| C4-C6-C8 | 110.9 |
| O7-C6-C8 | 111.7 |
| C6-C8-Br9 | 110.5 |

## OB(O)[C@H](O)[C@H](O)CC(F)(F)F

| bond | length (Å) |
| --- | --- |
| O1-B2 | 1.354 |
| B2-O3 | 1.359 |
| B2-C4 | 1.584 |
| C4-O5 | 1.430 |
| C4-C6 | 1.519 |
| C6-O7 | 1.424 |
| C6-C8 | 1.526 |
| C8-C9 | 1.502 |
| C9-F10 | 1.337 |
| C9-F11 | 1.335 |
| C9-F12 | 1.350 |

| angle | value (degrees) |
| --- | --- |
| O1-B2-O3 | 121.0 |
| O1-B2-C4 | 120.2 |
| O3-B2-C4 | 118.8 |
| B2-C4-O5 | 107.1 |
| B2-C4-C6 | 114.5 |
| O5-C4-C6 | 110.6 |
| C4-C6-O7 | 104.9 |
| C4-C6-C8 | 111.5 |
| O7-C6-C8 | 111.8 |
| C6-C8-C9 | 113.5 |
| C8-C9-F10 | 112.1 |
| C8-C9-F11 | 111.6 |
| C8-C9-F12 | 112.2 |
| F10-C9-F11 | 107.4 |